## Conformers (calculated, gas phase, atoms numbered as in the SMILES, hydrogens last, from a machine-learned potential, ±0.1 kcal/mol)

### O=C(CN[C@@H]1CCc2ccc3cnccc3c2C1)[C@@H]1C[C@H]1S

conformer,shape,relative energy (kcal/mol)
1,O1-C2-C3-N4 8°; C2-C3-N4-C5 75°; C3-N4-C5-C6 -158°; O1-C2-C19-C20 31°; C20-C21-S22-H42 149°,0.00
2,O1-C2-C3-N4 -8°; C2-C3-N4-C5 -74°; C3-N4-C5-C6 -78°; O1-C2-C19-C20 33°; C20-C21-S22-H42 147°,0.46
3,O1-C2-C3-N4 19°; C2-C3-N4-C5 87°; C3-N4-C5-C6 77°; O1-C2-C19-C20 25°; C20-C21-S22-H42 151°,1.17
4,O1-C2-C3-N4 121°; C2-C3-N4-C5 -52°; C3-N4-C5-C6 -68°; O1-C2-C19-C20 19°; C20-C21-S22-H42 -77°,1.70
5,O1-C2-C3-N4 -118°; C2-C3-N4-C5 50°; C3-N4-C5-C6 -178°; O1-C2-C19-C20 37°; C20-C21-S22-H42 -75°,1.89

### O=C(CN[C@@H]1CCc2ccc3cnccc3c2C1)[C@H]1C[C@@H]1S

conformer,shape,relative energy (kcal/mol)
1,O1-C2-C3-N4 139°; C2-C3-N4-C5 -88°; C3-N4-C5-C6 -175°; O1-C2-C19-C20 -34°; C20-C21-S22-H42 74°,0.00
2,O1-C2-C3-N4 -12°; C2-C3-N4-C5 153°; C3-N4-C5-C6 -69°; O1-C2-C19-C20 -29°; C20-C21-S22-H42 75°,0.54
3,O1-C2-C3-N4 14°; C2-C3-N4-C5 -159°; C3-N4-C5-C6 -172°; O1-C2-C19-C20 -36°; C20-C21-S22-H42 -147°,0.67
4,O1-C2-C3-N4 140°; C2-C3-N4-C5 -70°; C3-N4-C5-C6 -69°; O1-C2-C19-C20 -35°; C20-C21-S22-H42 -148°,0.68
5,O1-C2-C3-N4 -141°; C2-C3-N4-C5 178°; C3-N4-C5-C6 -171°; O1-C2-C19-C20 -30°; C20-C21-S22-H42 74°,1.66

### O=C(CN[C@@H]1CSC[C@H](Cl)C1)n1nnc(/C(O)=N/O)n1

conformer,shape,relative energy (kcal/mol)
1,O1-C2-C3-N4 117°; C2-C3-N4-C5 -159°; C3-N4-C5-C6 -61°; O1-C2-N12-N13 -4°; N14-C15-C16-O17 -177°; N4 on C5 equatorial; Cl10 on C9 equatorial; hydrogen bond O17-H···O19 1.98 Å,0.00
2,O1-C2-C3-N4 115°; C2-C3-N4-C5 -60°; C3-N4-C5-C6 -149°; O1-C2-N12-N13 -3°; N14-C15-C16-O17 16°; N4 on C5 equatorial; Cl10 on C9 equatorial; hydrogen bond O17-H···O19 1.99 Å,0.41
3,O1-C2-C3-N4 18°; C2-C3-N4-C5 -167°; C3-N4-C5-C6 -163°; O1-C2-N12-N13 -178°; N14-C15-C16-O17 -1°; N4 on C5 equatorial; Cl10 on C9 equatorial; hydrogen bond O17-H···O19 1.98 Å,0.47
4,O1-C2-C3-N4 116°; C2-C3-N4-C5 -167°; C3-N4-C5-C6 -162°; O1-C2-N12-N13 174°; N14-C15-C16-O17 1°; N4 on C5 equatorial; Cl10 on C9 equatorial; hydrogen bond N4-H···N13 2.28 Å; hydrogen bond O17-H···O19 1.98 Å,1.28
5,O1-C2-C3-N4 -16°; C2-C3-N4-C5 161°; C3-N4-C5-C6 63°; O1-C2-N12-N13 179°; N14-C15-C16-O17 -1°; N4 on C5 equatorial; Cl10 on C9 equatorial; hydrogen bond O17-H···O19 1.98 Å,1.61

### O=C(CNC[C@@]12CCNC[C@@H]1CO2)Nc1ccccc1

conformer,shape,relative energy (kcal/mol)
1,O1-C2-C3-N4 -167°; C2-C3-N4-C5 112°; C3-N4-C5-C6 -81°; N4-C5-C6-C7 177°; O1-C2-N14-C15 7°; hydrogen bond N14-H···N4 2.11 Å,0.00
2,O1-C2-C3-N4 -168°; C2-C3-N4-C5 -148°; C3-N4-C5-C6 -84°; N4-C5-C6-C7 67°; O1-C2-N14-C15 0°; hydrogen bond N14-H···N4 2.08 Å,0.95
3,O1-C2-C3-N4 162°; C2-C3-N4-C5 -83°; C3-N4-C5-C6 173°; N4-C5-C6-C7 -61°; O1-C2-N14-C15 -3°; hydrogen bond N14-H···N4 2.09 Å,1.53
4,O1-C2-C3-N4 -29°; C2-C3-N4-C5 -69°; C3-N4-C5-C6 -92°; N4-C5-C6-C7 179°; O1-C2-N14-C15 -3°,2.23
5,O1-C2-C3-N4 163°; C2-C3-N4-C5 159°; C3-N4-C5-C6 -169°; N4-C5-C6-C7 -62°; O1-C2-N14-C15 0°; hydrogen bond N14-H···N4 2.10 Å,2.49